# Bonds broken and formed (calculated, gas phase, 298.15 K, bond dissociation enthalpies in kcal/mol, ±0.5 kcal/mol)

FN1CCCC1 + ClCl (chlorine) -> Cl (hydrogen chloride) + FN1CCC(Cl)C1; broken H-C in FN1CCCC1 97.9, Cl-Cl in ClCl (chlorine) 57.8; formed H-Cl in Cl (hydrogen chloride) 103.0, C-Cl in FN1CCC(Cl)C1 82.5; ΔH 155.7 - 185.5 = -29.8 kcal/mol

N#CC1CCN(C(=O)O)C1 + C (methane) -> CC(=O)O (acetic acid) + N#CC1CCNC1; broken C-N in N#CC1CCN(C(=O)O)C1 95.0, C-H in C (methane) 104.7; formed C-C in CC(=O)O (acetic acid) 93.8, N-H in N#CC1CCNC1 92.3; ΔH 199.7 - 186.1 = 13.6 kcal/mol

N#CC1CCN(C(F)(F)F)C1 + OO (hydrogen peroxide) -> OC(F)(F)F + N#CC1CCN(O)C1; broken C-N in N#CC1CCN(C(F)(F)F)C1 93.0, O-O in OO (hydrogen peroxide) 50.1; formed C-O in OC(F)(F)F 114.6, N-O in N#CC1CCN(O)C1 60.5; ΔH 143.1 - 175.1 = -32.0 kcal/mol